# Conformers (computed, gas phase, atoms numbered as in the SMILES, hydrogens last, ±0.1 kcal/mol)

## C=C[C@H](Br)O/C=C/C(C)(C)C

{"conformer": "1", "shape": "C1-C2-C3-Br4 123°; C2-C3-O5-C6 -165°; C3-O5-C6-C7 -5°; C6-C7-C8-C9 -121°", "energy_above_the_lowest_kcal_per_mol": 0.00}
{"conformer": "2", "shape": "C1-C2-C3-Br4 122°; C2-C3-O5-C6 -169°; C3-O5-C6-C7 164°; C6-C7-C8-C9 0°", "energy_above_the_lowest_kcal_per_mol": 0.52}
{"conformer": "3", "shape": "C1-C2-C3-Br4 -109°; C2-C3-O5-C6 -170°; C3-O5-C6-C7 -172°; C6-C7-C8-C9 -2°", "energy_above_the_lowest_kcal_per_mol": 0.60}
{"conformer": "4", "shape": "C1-C2-C3-Br4 -109°; C2-C3-O5-C6 -170°; C3-O5-C6-C7 164°; C6-C7-C8-C9 0°", "energy_above_the_lowest_kcal_per_mol": 0.72}
{"conformer": "5", "shape": "C1-C2-C3-Br4 135°; C2-C3-O5-C6 63°; C3-O5-C6-C7 -177°; C6-C7-C8-C9 -122°", "energy_above_the_lowest_kcal_per_mol": 1.50}

## C=C[C@H](Br)O/C=C/[C@H]1CO1

{"conformer": "1", "shape": "C1-C2-C3-Br4 122°; C2-C3-O5-C6 -164°; C3-O5-C6-C7 -7°; C6-C7-C8-C9 156°", "energy_above_the_lowest_kcal_per_mol": 0.00}
{"conformer": "2", "shape": "C1-C2-C3-Br4 123°; C2-C3-O5-C6 -163°; C3-O5-C6-C7 -7°; C6-C7-C8-C9 -74°", "energy_above_the_lowest_kcal_per_mol": 0.65}
{"conformer": "3", "shape": "C1-C2-C3-Br4 122°; C2-C3-O5-C6 -168°; C3-O5-C6-C7 -166°; C6-C7-C8-C9 -70°", "energy_above_the_lowest_kcal_per_mol": 0.86}
{"conformer": "4", "shape": "C1-C2-C3-Br4 -109°; C2-C3-O5-C6 -168°; C3-O5-C6-C7 -168°; C6-C7-C8-C9 -71°", "energy_above_the_lowest_kcal_per_mol": 1.03}
{"conformer": "5", "shape": "C1-C2-C3-Br4 -12°; C2-C3-O5-C6 -164°; C3-O5-C6-C7 -170°; C6-C7-C8-C9 -71°", "energy_above_the_lowest_kcal_per_mol": 2.40}

## C=C[C@H](Br)O/C=C\[C@@H]1CO1

{"conformer": "1", "shape": "C1-C2-C3-Br4 121°; C2-C3-O5-C6 -169°; C3-O5-C6-C7 -176°; C6-C7-C8-C9 -147°", "energy_above_the_lowest_kcal_per_mol": 0.00}
{"conformer": "2", "shape": "C1-C2-C3-Br4 -110°; C2-C3-O5-C6 -171°; C3-O5-C6-C7 177°; C6-C7-C8-C9 -148°", "energy_above_the_lowest_kcal_per_mol": 0.15}
{"conformer": "3", "shape": "C1-C2-C3-Br4 -114°; C2-C3-O5-C6 56°; C3-O5-C6-C7 -155°; C6-C7-C8-C9 -149°", "energy_above_the_lowest_kcal_per_mol": 1.16}
{"conformer": "4", "shape": "C1-C2-C3-Br4 121°; C2-C3-O5-C6 -168°; C3-O5-C6-C7 172°; C6-C7-C8-C9 -54°", "energy_above_the_lowest_kcal_per_mol": 1.63}

## C=C[C@H](Br)O/C=C\CF

{"conformer": "1", "shape": "C1-C2-C3-Br4 -111°; C2-C3-O5-C6 -169°; C3-O5-C6-C7 163°; C6-C7-C8-F9 -122°", "energy_above_the_lowest_kcal_per_mol": 0.00}
{"conformer": "2", "shape": "C1-C2-C3-Br4 -112°; C2-C3-O5-C6 -171°; C3-O5-C6-C7 -168°; C6-C7-C8-F9 130°", "energy_above_the_lowest_kcal_per_mol": 0.07}
{"conformer": "3", "shape": "C1-C2-C3-Br4 -109°; C2-C3-O5-C6 -172°; C3-O5-C6-C7 -180°; C6-C7-C8-F9 124°", "energy_above_the_lowest_kcal_per_mol": 0.13}
{"conformer": "4", "shape": "C1-C2-C3-Br4 -112°; C2-C3-O5-C6 58°; C3-O5-C6-C7 -160°; C6-C7-C8-F9 -122°", "energy_above_the_lowest_kcal_per_mol": 1.49}
{"conformer": "5", "shape": "C1-C2-C3-Br4 -9°; C2-C3-O5-C6 58°; C3-O5-C6-C7 175°; C6-C7-C8-F9 -127°", "energy_above_the_lowest_kcal_per_mol": 1.55}